# Tautomers, computed (isolated molecules, 298.15 K, from a machine-learned potential, ±0.5 kcal/mol)

tautomer A: tautomer B; ΔH (A to B) (kcal/mol); ΔG (A to B) (kcal/mol); B at equilibrium (%)
CCC(=O)N(C)CC(C)(C)C: CC=C(O)N(C)CC(C)(C)C; 24.4; 25.0; <1